Geometry (calculated, isolated molecules, Å, at the energy minimum):

30
C12H13ClO3S
C -1.5536 0.6076 -1.2168
C -2.2316 0.2547 -2.3908
C -1.9078 -0.0905 0.0175
C -1.9476 0.8610 -3.6053
H -2.9957 -0.5104 -2.3495
C -1.2938 -0.0605 1.2074
H 2.6057 -1.2632 -0.8922
O 3.2639 -2.2738 1.6588
H 0.1494 -2.0038 4.0441
O -0.1993 0.7036 1.4674
C -0.2849 2.2250 -2.5082
C 1.1943 -0.9664 2.5478
H -2.7792 -0.7301 -0.0285
C 0.9327 -2.0347 3.2981
H 1.1679 -0.3355 -0.3684
C -0.5775 1.6112 -1.2972
H -0.0504 1.9218 -0.4090
O 3.2197 0.2084 1.4626
H 0.4664 2.9988 -2.5637
S 2.5495 -1.0582 1.4016
H 1.2111 1.1487 2.8263
H -2.4770 0.5807 -4.5035
H -0.2106 0.3155 3.5031
H -1.6646 -0.6482 2.0391
C 0.4902 0.3518 2.6656
C -0.9692 1.8449 -3.6546
C 1.7848 -1.2087 -0.1798
H 1.5137 -2.9392 3.1909
H 1.1992 -2.1233 -0.2008
Cl -0.6058 2.6126 -5.1622

Structure: C=C(CO/C=C\c1ccc(Cl)cc1)S(C)(=O)=O

29
C13H13FO2
H -2.2184 0.6282 -5.4273
H -3.5739 0.5225 -3.4107
O -1.3977 0.4237 -0.3104
C -1.6688 0.0584 -2.6405
H 4.4601 0.1884 3.5361
C 2.6705 0.0183 4.6887
H 0.7733 -0.1864 5.6476
C -2.9304 0.4862 -2.5446
H -3.3338 0.8071 -1.5967
H -0.4633 -0.2423 3.5046
C 2.6833 0.0976 2.3091
C 0.5997 0.0077 0.9816
H -1.3195 -0.7966 -5.9907
C -1.0721 -0.3903 -3.9276
C 1.2922 -0.0964 4.7049
C 0.6102 -0.1155 3.4960
H -0.3704 -1.0365 -1.3479
H 0.1473 0.6136 -1.6698
H -2.8127 -0.9823 -5.0419
H -1.2763 0.7279 1.6660
C 3.3836 0.1095 3.5091
H 3.2282 0.1755 1.3779
F 3.3360 0.0272 5.8567
C -0.6763 0.3872 0.8342
C -1.9112 -0.3872 -5.1788
C 1.2894 -0.0025 2.2777
H 1.1895 -0.2786 0.1219
O 0.0899 -0.7528 -3.9484
C -0.7284 -0.0116 -1.4767

Structure: C=C(CO/C=C/c1ccc(F)cc1)C(C)=O

29
C13H13FO2
C -0.2598 -0.5355 -1.9961
C -2.6635 2.3498 3.3840
H 3.8188 -1.8429 -0.1052
F 5.2666 -1.3154 -2.1720
H 0.0438 1.1308 0.6451
C 1.1836 -0.7654 -1.9886
H -2.1913 -0.4331 -1.1501
H -0.6848 -0.2087 -2.9357
H -3.4777 2.4254 4.0970
C 3.2666 -1.4530 -0.9475
H -1.7153 2.5290 3.8892
H -2.7788 3.1123 2.6144
C -0.6952 1.4324 1.3735
H 1.3752 -0.0758 -4.0123
C 3.9357 -1.1355 -2.1146
C -1.1425 -0.6620 -0.9969
H -2.7960 -0.9724 0.8527
O -3.5370 0.1579 3.0853
H -1.6350 -1.5243 2.0462
H 3.8341 -0.4090 -4.1215
H -0.6266 2.4331 1.7735
C 3.2781 -0.6418 -3.2257
H 1.3618 -1.5233 0.0166
C -1.6594 0.5951 1.7665
C 1.9043 -0.4615 -3.1511
O -0.8201 -1.1022 0.2471
C -1.7881 -0.8091 1.2409
C 1.8911 -1.2683 -0.8870
C -2.6887 0.9734 2.7723

Structure: C=C(CO/C=C\c1ccc(F)cc1)C(C)=O

28
C12H10F4O2
C 4.1382 -1.8298 -0.8361
H -1.7394 1.7062 -1.4409
H -3.7188 -0.3891 0.3291
C -2.4089 1.2748 0.4554
C 1.8267 -2.2225 -1.2696
H -2.1647 -0.7447 1.0901
F 5.4258 -2.1686 -1.0188
H -0.1158 -0.1699 0.6687
H -1.8267 3.1666 -0.2983
C 3.1560 -2.5663 -1.4739
C -0.9012 -0.9853 -1.1033
O -2.7592 1.5804 1.7666
C 2.4998 -0.4335 0.1813
H 4.6298 -0.2230 0.4817
C 3.8353 -0.7687 -0.0045
F -3.0619 2.8493 3.4744
F -3.4478 3.6882 1.5335
C -1.9677 2.1136 -0.4696
H 1.0544 -2.8196 -1.7341
O -2.2209 -0.6808 -0.9740
H -0.7253 -1.4705 -2.0524
H 3.4336 -3.4014 -2.0996
C 0.0819 -0.7368 -0.2310
H 2.2475 0.3989 0.8246
F -1.4268 3.3224 2.1617
C -2.6481 -0.1973 0.2768
C -2.6709 2.8501 2.2144
C 1.4750 -1.1427 -0.4522

Structure: C=C(CO/C=C/c1ccc(F)cc1)OC(F)(F)F

28
C12H10F4O2
H 0.5928 1.4183 0.3845
F 0.9394 3.2760 3.8699
H -0.1323 -0.7919 3.0283
C 0.5679 -1.5217 -3.2262
F 2.1890 2.2480 5.2846
C -1.2151 -0.5790 0.7776
H -3.1145 -0.5026 -2.7074
H -1.7689 -0.3214 1.6728
C 0.9854 0.8815 2.3356
C 0.0949 -1.2617 -1.9464
H 1.4742 -1.1882 2.4150
O 1.4005 1.1074 3.6428
H -2.8605 -0.3411 -0.4046
C 0.5972 -0.5655 2.2452
C -2.0810 -0.7881 -2.8511
O 0.0938 -0.9046 0.9750
H 1.5939 -1.8111 -3.3982
H 1.2308 2.7920 1.4567
C -1.8082 -0.5915 -0.4217
F 2.9310 2.6946 3.3170
C -1.6226 -1.0467 -4.1350
C -0.2989 -1.4099 -4.2974
C -1.2399 -0.8875 -1.7353
C 0.9402 1.7615 1.3456
H 0.7641 -1.3540 -1.1067
H -2.2701 -0.9709 -4.9956
F 0.1590 -1.6649 -5.5345
C 1.8578 2.3229 4.0097

Structure: C=C(CO/C=C\c1ccc(F)cc1)OC(F)(F)F